Conformers (computed, isolated molecules, atoms numbered as in the SMILES, hydrogens last, ±0.1 kcal/mol):

O=C(O)CC(=O)Cc1ccccc1:

conformer  shape                                                                                                                       energy above the lowest (kcal/mol)
1          O1-C2-O3-H14 0°; O1-C2-C4-C5 12°; C2-C4-C5-O6 119°; C4-C5-C7-C8 -45°; C5-C7-C8-C9 104°                                      0.00
2          O1-C2-O3-H14 176°; O1-C2-C4-C5 -165°; C2-C4-C5-O6 -19°; C4-C5-C7-C8 -78°; C5-C7-C8-C9 112°; hydrogen bond O3-H···O6 1.74 Å  0.29
3          O1-C2-O3-H14 175°; O1-C2-C4-C5 -162°; C2-C4-C5-O6 -19°; C4-C5-C7-C8 62°; C5-C7-C8-C9 -109°; hydrogen bond O3-H···O6 1.74 Å  0.37
4          O1-C2-O3-H14 -4°; O1-C2-C4-C5 91°; C2-C4-C5-O6 143°; C4-C5-C7-C8 87°; C5-C7-C8-C9 -122°                                     0.71

O=C(O)CCC(=O)CBr:

conformer  shape                                                                                   energy above the lowest (kcal/mol)
1          O1-C2-O3-H10 1°; O1-C2-C4-C5 2°; C2-C4-C5-C6 -64°; C4-C5-C6-O7 -40°; C5-C6-C8-Br9 56°   0.00
2          O1-C2-O3-H10 1°; O1-C2-C4-C5 2°; C2-C4-C5-C6 -66°; C4-C5-C6-O7 -40°; C5-C6-C8-Br9 172°  1.58
3          O1-C2-O3-H10 0°; O1-C2-C4-C5 14°; C2-C4-C5-C6 68°; C4-C5-C6-O7 10°; C5-C6-C8-Br9 72°    1.60
4          O1-C2-O3-H10 0°; O1-C2-C4-C5 2°; C2-C4-C5-C6 -174°; C4-C5-C6-O7 9°; C5-C6-C8-Br9 75°    1.85

O=C(O)CCC(=O)CC(=O)O:

conformer  shape                                                                                                                   energy above the lowest (kcal/mol)
1          O1-C2-O3-H12 1°; O1-C2-C4-C5 0°; C2-C4-C5-C6 -63°; C4-C5-C6-O7 -31°; C5-C6-C8-C9 162°; hydrogen bond O11-H···O7 1.75 Å  0.00
2          O1-C2-O3-H12 1°; O1-C2-C4-C5 1°; C2-C4-C5-C6 -64°; C4-C5-C6-O7 -37°; C5-C6-C8-C9 57°                                    0.14
3          O1-C2-O3-H12 1°; O1-C2-C4-C5 -6°; C2-C4-C5-C6 -66°; C4-C5-C6-O7 -25°; C5-C6-C8-C9 168°                                  1.19
4          O1-C2-O3-H12 0°; O1-C2-C4-C5 8°; C2-C4-C5-C6 -173°; C4-C5-C6-O7 6°; C5-C6-C8-C9 74°                                     1.62
5          O1-C2-O3-H12 1°; O1-C2-C4-C5 5°; C2-C4-C5-C6 -65°; C4-C5-C6-O7 -45°; C5-C6-C8-C9 74°                                    1.69

O=C(O)CCC(=O)CCO:

conformer  shape                                                                                                                     energy above the lowest (kcal/mol)
1          O1-C2-O3-H11 0°; O1-C2-C4-C5 2°; C2-C4-C5-C6 -178°; C4-C5-C6-O7 5°; C5-C6-C8-C9 -172°; hydrogen bond O10-H···O7 2.15 Å    0.00
2          O1-C2-O3-H11 2°; O1-C2-C4-C5 -159°; C2-C4-C5-C6 61°; C4-C5-C6-O7 12°; C5-C6-C8-C9 -171°; hydrogen bond O10-H···O7 2.15 Å  0.69
3          O1-C2-O3-H11 -1°; O1-C2-C4-C5 9°; C2-C4-C5-C6 67°; C4-C5-C6-O7 18°; C5-C6-C8-C9 -174°                                     1.41
4          O1-C2-O3-H11 -2°; O1-C2-C4-C5 97°; C2-C4-C5-C6 -62°; C4-C5-C6-O7 101°; C5-C6-C8-C9 118°; hydrogen bond O10-H···O1 1.93 Å  1.43